**Calculated bond strengths (gas phase, 298.15 K, ±0.02 eV)**

CC(=O)Nc1cnc(C)nc1:

{"bond": "C-N", "radicals_formed": "CC([NH])=O + Cc1nc[c]cn1", "bond_dissociation_enthalpy_ev": 4.766}
{"bond": "C-H", "radicals_formed": "CC(=O)Nc1[c]nc(C)nc1 + [H] (hydrogen atom)", "bond_dissociation_enthalpy_ev": 4.530}
{"bond": "C-C", "radicals_formed": "CC(=O)Nc1cn[c]nc1 + [CH3] (methyl radical)", "bond_dissociation_enthalpy_ev": 4.480}
{"bond": "C-H", "radicals_formed": "[CH2]C(=O)Nc1cnc(C)nc1 + [H] (hydrogen atom)", "bond_dissociation_enthalpy_ev": 4.250}
{"bond": "N-H", "radicals_formed": "CC(=O)[N]c1cnc(C)nc1 + [H] (hydrogen atom)", "bond_dissociation_enthalpy_ev": 4.198}
{"bond": "C-H", "radicals_formed": "[CH2]c1ncc(NC(C)=O)cn1 + [H] (hydrogen atom)", "bond_dissociation_enthalpy_ev": 3.967}
{"bond": "C-C", "radicals_formed": "[CH3] (methyl radical) + Cc1ncc(N[C]=O)cn1", "bond_dissociation_enthalpy_ev": 3.853}
{"bond": "C-N", "radicals_formed": "C[C]=O (acetyl radical) + Cc1ncc([NH])cn1", "bond_dissociation_enthalpy_ev": 3.590}

CC(=O)Nc1cnc(C2CC2)nc1:

{"bond": "C-C", "radicals_formed": "CC(=O)Nc1cn[c]nc1 + [CH]1CC1", "bond_dissociation_enthalpy_ev": 4.948}
{"bond": "C-H", "radicals_formed": "CC(=O)Nc1cnc(C2[CH]C2)nc1 + [H] (hydrogen atom)", "bond_dissociation_enthalpy_ev": 4.791}
{"bond": "C-N", "radicals_formed": "CC([NH])=O + [c]1cnc(C2CC2)nc1", "bond_dissociation_enthalpy_ev": 4.766}
{"bond": "C-H", "radicals_formed": "CC(=O)Nc1[c]nc(C2CC2)nc1 + [H] (hydrogen atom)", "bond_dissociation_enthalpy_ev": 4.534}
{"bond": "C-H", "radicals_formed": "CC(=O)Nc1cnc([C]2CC2)nc1 + [H] (hydrogen atom)", "bond_dissociation_enthalpy_ev": 4.439}
{"bond": "C-H", "radicals_formed": "[CH2]C(=O)Nc1cnc(C2CC2)nc1 + [H] (hydrogen atom)", "bond_dissociation_enthalpy_ev": 4.242}
{"bond": "N-H", "radicals_formed": "CC(=O)[N]c1cnc(C2CC2)nc1 + [H] (hydrogen atom)", "bond_dissociation_enthalpy_ev": 4.154}
{"bond": "C-C", "radicals_formed": "[CH3] (methyl radical) + O=[C]Nc1cnc(C2CC2)nc1", "bond_dissociation_enthalpy_ev": 3.850}
{"bond": "C-N", "radicals_formed": "C[C]=O (acetyl radical) + [NH]c1cnc(C2CC2)nc1", "bond_dissociation_enthalpy_ev": 3.558}

CC(=O)Nc1cnc(C=O)nc1:

{"bond": "C-N", "radicals_formed": "CC([NH])=O + O=Cc1nc[c]cn1", "bond_dissociation_enthalpy_ev": 4.823}
{"bond": "C-H", "radicals_formed": "CC(=O)Nc1[c]nc(C=O)nc1 + [H] (hydrogen atom)", "bond_dissociation_enthalpy_ev": 4.558}
{"bond": "N-H", "radicals_formed": "CC(=O)[N]c1cnc(C=O)nc1 + [H] (hydrogen atom)", "bond_dissociation_enthalpy_ev": 4.281}
{"bond": "C-H", "radicals_formed": "[CH2]C(=O)Nc1cnc(C=O)nc1 + [H] (hydrogen atom)", "bond_dissociation_enthalpy_ev": 4.271}
{"bond": "C-C", "radicals_formed": "CC(=O)Nc1cn[c]nc1 + [CH]=O (formyl radical)", "bond_dissociation_enthalpy_ev": 4.035}
{"bond": "C-H", "radicals_formed": "CC(=O)Nc1cnc([C]=O)nc1 + [H] (hydrogen atom)", "bond_dissociation_enthalpy_ev": 4.007}
{"bond": "C-C", "radicals_formed": "[CH3] (methyl radical) + O=[C]Nc1cnc(C=O)nc1", "bond_dissociation_enthalpy_ev": 3.889}
{"bond": "C-N", "radicals_formed": "C[C]=O (acetyl radical) + [NH]c1cnc(C=O)nc1", "bond_dissociation_enthalpy_ev": 3.641}

CC(=O)Nc1cnc(CN)nc1:

{"bond": "C-N", "radicals_formed": "CC([NH])=O + NCc1nc[c]cn1", "bond_dissociation_enthalpy_ev": 4.774}
{"bond": "C-H", "radicals_formed": "CC(=O)Nc1[c]nc(CN)nc1 + [H] (hydrogen atom)", "bond_dissociation_enthalpy_ev": 4.538}
{"bond": "N-H", "radicals_formed": "CC(=O)Nc1cnc(C[NH])nc1 + [H] (hydrogen atom)", "bond_dissociation_enthalpy_ev": 4.338}
{"bond": "C-H", "radicals_formed": "[CH2]C(=O)Nc1cnc(CN)nc1 + [H] (hydrogen atom)", "bond_dissociation_enthalpy_ev": 4.251}
{"bond": "N-H", "radicals_formed": "CC(=O)[N]c1cnc(CN)nc1 + [H] (hydrogen atom)", "bond_dissociation_enthalpy_ev": 4.211}
{"bond": "C-C", "radicals_formed": "CC(=O)Nc1cn[c]nc1 + [CH2]N", "bond_dissociation_enthalpy_ev": 4.145}
{"bond": "C-C", "radicals_formed": "[CH3] (methyl radical) + NCc1ncc(N[C]=O)cn1", "bond_dissociation_enthalpy_ev": 3.861}
{"bond": "C-N", "radicals_formed": "C[C]=O (acetyl radical) + [NH]c1cnc(CN)nc1", "bond_dissociation_enthalpy_ev": 3.603}
{"bond": "C-H", "radicals_formed": "CC(=O)Nc1cnc([CH]N)nc1 + [H] (hydrogen atom)", "bond_dissociation_enthalpy_ev": 3.302}
{"bond": "C-N", "radicals_formed": "[CH2]c1ncc(NC(C)=O)cn1 + [NH2] (amino radical)", "bond_dissociation_enthalpy_ev": 3.266}

CC(=O)Nc1cnc(Cc2ccccc2)nc1:

{"bond": "C-H", "radicals_formed": "CC(=O)Nc1cnc(Cc2[c]cccc2)nc1 + [H] (hydrogen atom)", "bond_dissociation_enthalpy_ev": 4.895}
{"bond": "C-H", "radicals_formed": "CC(=O)Nc1cnc(Cc2cc[c]cc2)nc1 + [H] (hydrogen atom)", "bond_dissociation_enthalpy_ev": 4.890}
{"bond": "C-H", "radicals_formed": "CC(=O)Nc1cnc(Cc2c[c]ccc2)nc1 + [H] (hydrogen atom)", "bond_dissociation_enthalpy_ev": 4.877}
{"bond": "C-N", "radicals_formed": "CC([NH])=O + [c]1cnc(Cc2ccccc2)nc1", "bond_dissociation_enthalpy_ev": 4.771}
{"bond": "C-H", "radicals_formed": "CC(=O)Nc1[c]nc(Cc2ccccc2)nc1 + [H] (hydrogen atom)", "bond_dissociation_enthalpy_ev": 4.546}
{"bond": "C-H", "radicals_formed": "[CH2]C(=O)Nc1cnc(Cc2ccccc2)nc1 + [H] (hydrogen atom)", "bond_dissociation_enthalpy_ev": 4.250}
{"bond": "N-H", "radicals_formed": "CC(=O)[N]c1cnc(Cc2ccccc2)nc1 + [H] (hydrogen atom)", "bond_dissociation_enthalpy_ev": 4.202}
{"bond": "C-C", "radicals_formed": "[CH2]c1ncc(NC(C)=O)cn1 + [c]1ccccc1 (phenyl radical)", "bond_dissociation_enthalpy_ev": 4.006}
{"bond": "C-C", "radicals_formed": "CC(=O)Nc1cn[c]nc1 + [CH2]c1ccccc1 (benzyl radical)", "bond_dissociation_enthalpy_ev": 3.934}
{"bond": "C-C", "radicals_formed": "[CH3] (methyl radical) + O=[C]Nc1cnc(Cc2ccccc2)nc1", "bond_dissociation_enthalpy_ev": 3.856}
{"bond": "C-N", "radicals_formed": "C[C]=O (acetyl radical) + [NH]c1cnc(Cc2ccccc2)nc1", "bond_dissociation_enthalpy_ev": 3.595}
{"bond": "C-H", "radicals_formed": "CC(=O)Nc1cnc([CH]c2ccccc2)nc1 + [H] (hydrogen atom)", "bond_dissociation_enthalpy_ev": 3.558}

CC(=O)Nc1cnc(Cl)nc1:

{"bond": "C-N", "radicals_formed": "CC([NH])=O + Clc1nc[c]cn1", "bond_dissociation_enthalpy_ev": 4.802}
{"bond": "C-H", "radicals_formed": "CC(=O)Nc1[c]nc(Cl)nc1 + [H] (hydrogen atom)", "bond_dissociation_enthalpy_ev": 4.602}
{"bond": "C-H", "radicals_formed": "[CH2]C(=O)Nc1cnc(Cl)nc1 + [H] (hydrogen atom)", "bond_dissociation_enthalpy_ev": 4.254}
{"bond": "N-H", "radicals_formed": "CC(=O)[N]c1cnc(Cl)nc1 + [H] (hydrogen atom)", "bond_dissociation_enthalpy_ev": 4.237}
{"bond": "C-Cl", "radicals_formed": "CC(=O)Nc1cn[c]nc1 + [Cl] (chlorine atom)", "bond_dissociation_enthalpy_ev": 4.077}
{"bond": "C-C", "radicals_formed": "[CH3] (methyl radical) + O=[C]Nc1cnc(Cl)nc1", "bond_dissociation_enthalpy_ev": 3.881}
{"bond": "C-N", "radicals_formed": "C[C]=O (acetyl radical) + [NH]c1cnc(Cl)nc1", "bond_dissociation_enthalpy_ev": 3.620}

CC(=O)Nc1cnc(F)nc1:

{"bond": "C-F", "radicals_formed": "CC(=O)Nc1cn[c]nc1 + [F] (fluorine atom)", "bond_dissociation_enthalpy_ev": 5.613}
{"bond": "C-N", "radicals_formed": "CC([NH])=O + Fc1nc[c]cn1", "bond_dissociation_enthalpy_ev": 4.803}
{"bond": "C-H", "radicals_formed": "CC(=O)Nc1[c]nc(F)nc1 + [H] (hydrogen atom)", "bond_dissociation_enthalpy_ev": 4.631}
{"bond": "C-H", "radicals_formed": "[CH2]C(=O)Nc1cnc(F)nc1 + [H] (hydrogen atom)", "bond_dissociation_enthalpy_ev": 4.256}
{"bond": "N-H", "radicals_formed": "CC(=O)[N]c1cnc(F)nc1 + [H] (hydrogen atom)", "bond_dissociation_enthalpy_ev": 4.238}
{"bond": "C-C", "radicals_formed": "[CH3] (methyl radical) + O=[C]Nc1cnc(F)nc1", "bond_dissociation_enthalpy_ev": 3.880}
{"bond": "C-N", "radicals_formed": "C[C]=O (acetyl radical) + [NH]c1cnc(F)nc1", "bond_dissociation_enthalpy_ev": 3.627}

CC(=O)Nc1cnc(N(C)C)nc1:

{"bond": "C-N", "radicals_formed": "CC([NH])=O + CN(C)c1nc[c]cn1", "bond_dissociation_enthalpy_ev": 4.767}
{"bond": "C-H", "radicals_formed": "CC(=O)Nc1[c]nc(N(C)C)nc1 + [H] (hydrogen atom)", "bond_dissociation_enthalpy_ev": 4.634}
{"bond": "C-N", "radicals_formed": "CC(=O)Nc1cn[c]nc1 + C[N]C", "bond_dissociation_enthalpy_ev": 4.442}
{"bond": "C-H", "radicals_formed": "[CH2]C(=O)Nc1cnc(N(C)C)nc1 + [H] (hydrogen atom)", "bond_dissociation_enthalpy_ev": 4.242}
{"bond": "C-H", "radicals_formed": "[CH2]N(C)c1ncc(NC(C)=O)cn1 + [H] (hydrogen atom)", "bond_dissociation_enthalpy_ev": 3.947}
{"bond": "N-H", "radicals_formed": "CC(=O)[N]c1cnc(N(C)C)nc1 + [H] (hydrogen atom)", "bond_dissociation_enthalpy_ev": 3.940}
{"bond": "C-C", "radicals_formed": "[CH3] (methyl radical) + CN(C)c1ncc(N[C]=O)cn1", "bond_dissociation_enthalpy_ev": 3.835}
{"bond": "C-N", "radicals_formed": "C[N]c1ncc(NC(C)=O)cn1 + [CH3] (methyl radical)", "bond_dissociation_enthalpy_ev": 3.460}
{"bond": "C-N", "radicals_formed": "C[C]=O (acetyl radical) + CN(C)c1ncc([NH])cn1", "bond_dissociation_enthalpy_ev": 3.419}